Distorted molecules, computed positions (Å), displacements from the relaxed shape (Å), forces (eV/Å, ±0.009) and work on the way back, half of force times distance (eV). Atoms in the order of the SMILES, hydrogens last

## NCC[C@H](N=O)[N+](=O)[O-]

Positions:
N1 -0.53 -1.32 1.54
C2 -0.44 -1.40 0.09
C3 -0.76 -0.04 -0.53
C4 0.18 1.03 -0.03
N5 -0.33 2.36 -0.50
O6 0.43 2.99 -1.18
N7 1.32 0.71 -0.72
O8 1.76 0.31 -1.59
O9 2.46 1.27 0.23
H10 -1.50 -1.34 1.84
H11 -0.08 -2.11 1.97
H12 0.58 -1.68 -0.17
H13 -1.10 -2.15 -0.36
H14 -1.77 0.27 -0.24
H15 -0.71 -0.09 -1.61
H16 0.21 1.07 1.05

Displacements:
N1 0.00 0.00 0.00
C2 0.00 0.00 0.00
C3 0.00 0.00 0.00
C4 0.00 0.00 0.00
N5 0.00 0.00 0.00
O6 0.00 0.00 0.00
N7 -0.27 -0.12 -0.22
O8 0.00 0.00 0.00
O9 0.00 0.00 0.00
H10 0.00 0.00 0.00
H11 0.00 0.00 0.00
H12 0.00 0.00 0.00
H13 0.00 0.00 0.00
H14 0.00 0.00 0.00
H15 0.00 0.00 0.00
H16 0.00 0.00 0.00

Forces:
N1 -0.02 0.01 -0.07
C2 0.00 0.00 0.09
C3 -1.66 0.02 0.45
C4 -3.56 -0.80 -1.00
N5 -0.18 0.67 -0.01
O6 -0.21 -0.21 0.03
N7 4.88 9.41 19.24
O8 3.87 -7.56 -16.63
O9 -3.75 -1.21 -1.71
H10 -0.01 0.00 -0.02
H11 0.02 0.03 -0.01
H12 0.04 -0.06 0.05
H13 0.01 0.01 -0.02
H14 -0.14 -0.18 -0.09
H15 -0.06 0.00 -0.05
H16 0.75 -0.14 -0.24

Work:
N1 0.00
C2 0.00
C3 0.00
C4 0.00
N5 0.00
O6 0.00
N7 3.34
O8 0.00
O9 0.00
H10 0.00
H11 0.00
H12 0.00
H13 0.00
H14 0.00
H15 0.00
H16 0.00

Sum of the work: 3.34 eV. Energy above the relaxed shape: 4.02 eV

## C[S@](=O)[C@H]1CC[C@H]1C(N)=O

Positions:
C1 -2.54 1.26 -0.33
S2 -1.18 0.74 0.71
O3 -0.19 1.86 0.67
C4 -0.56 -0.55 -0.39
C5 0.23 -0.31 -1.56
C6 1.51 -0.26 -0.94
C7 0.79 -1.18 0.07
C8 1.18 -1.23 1.54
N9 1.54 -0.05 2.11
O10 1.20 -2.29 2.14
H11 -3.00 2.11 0.16
H12 -3.26 0.45 -0.41
H13 -2.16 1.54 -1.31
H14 -1.39 -1.25 -0.52
H15 -0.05 1.03 -1.90
H16 0.00 -0.64 -2.50
H17 2.30 -0.72 -1.52
H18 1.89 0.65 -0.47
H19 0.81 -2.21 -0.27
H20 1.27 0.82 1.69
H21 1.68 -0.08 3.11

Displacements:
C1 0.00 0.00 0.00
S2 0.00 0.00 0.00
O3 0.00 0.00 0.00
C4 0.00 0.00 0.00
C5 0.07 -0.31 0.08
C6 0.00 0.00 0.00
C7 0.00 0.00 0.00
C8 0.00 0.00 0.00
N9 0.00 0.00 0.00
O10 0.00 0.00 0.00
H11 0.00 0.00 0.00
H12 0.00 0.00 0.00
H13 0.00 0.00 0.00
H14 0.00 0.00 0.00
H15 0.00 0.00 0.00
H16 0.00 0.00 0.00
H17 0.00 0.00 0.00
H18 0.00 0.00 0.00
H19 0.00 0.00 0.00
H20 0.00 0.00 0.00
H21 0.00 0.00 0.00

Forces:
C1 -0.03 0.03 0.06
S2 0.26 0.27 -0.53
O3 -0.09 0.03 0.11
C4 -0.90 -2.50 1.63
C5 -2.45 9.69 -3.39
C6 2.45 -1.92 0.99
C7 0.70 -0.67 2.04
C8 0.03 -0.16 0.13
N9 0.00 0.04 -0.01
O10 0.01 0.00 0.04
H11 0.00 0.00 0.00
H12 -0.01 -0.01 0.02
H13 0.07 0.00 -0.03
H14 -0.08 -0.08 0.37
H15 0.49 -3.09 0.51
H16 -0.26 -1.75 -1.87
H17 0.29 -0.09 0.27
H18 -0.48 0.20 -0.33
H19 0.00 0.03 -0.01
H20 0.00 -0.01 0.02
H21 0.00 0.00 0.00

Work:
C1 0.00
S2 0.00
O3 0.00
C4 0.00
C5 1.72
C6 0.00
C7 0.00
C8 0.00
N9 0.00
O10 0.00
H11 0.00
H12 0.00
H13 0.00
H14 0.00
H15 0.00
H16 0.00
H17 0.00
H18 0.00
H19 0.00
H20 0.00
H21 0.00

Sum of the work: 1.72 eV. Energy above the relaxed shape: 2.13 eV

## C#C[C@H](Br)CC

Positions:
C1 0.82 0.10 -2.64
C2 0.77 0.35 -1.29
C3 1.01 0.24 0.06
Br4 2.74 -0.12 0.58
C5 -0.14 -0.45 0.79
C6 -1.64 -0.10 0.60
H7 0.62 -0.01 -3.40
H8 1.11 1.49 0.44
H9 0.17 -1.38 0.52
H10 0.29 -0.36 1.93
H11 -1.62 1.28 0.82
H12 -2.14 -0.44 1.31
H13 -1.59 -0.03 -0.67

Displacements:
C1 0.07 -0.01 -0.18
C2 -0.10 0.13 -0.03
C3 0.04 -0.10 -0.12
Br4 -0.02 0.11 -0.16
C5 -0.06 0.02 -0.14
C6 -0.16 -0.14 -0.03
H7 -0.03 -0.02 0.11
H8 0.18 0.10 -0.03
H9 0.15 0.13 -0.13
H10 0.16 0.03 -0.06
H11 -0.02 0.20 -0.10
H12 0.08 0.10 0.13
H13 0.12 0.01 -0.23

Forces:
C1 5.67 4.93 33.26
C2 0.52 -2.33 -12.58
C3 -1.80 6.73 2.43
Br4 1.96 -1.51 0.51
C5 1.92 2.06 4.62
C6 8.55 8.78 -8.89
H7 -6.25 -3.08 -23.67
H8 -1.16 -3.06 -0.95
H9 -0.35 -3.72 -0.53
H10 -1.68 -0.32 -2.30
H11 -0.27 -3.98 -0.49
H12 -5.28 -3.60 4.99
H13 -1.81 -0.92 3.61

Work:
C1 2.82
C2 -0.01
C3 0.52
Br4 0.14
C5 0.36
C6 1.17
H7 1.18
H8 0.24
H9 0.23
H10 0.07
H11 0.37
H12 0.07
H13 0.53

Sum of the work: 7.69 eV. Energy above the relaxed shape: 7.83 eV

## C=C[C@H](N/C=C/[S@@](C)=O)[C@H]1CO1

Positions:
C1 -2.11 1.40 -0.15
C2 -1.00 1.11 0.58
C3 0.36 1.29 0.04
N4 1.30 0.24 0.51
C5 1.15 -1.02 -0.13
C6 0.17 -1.50 -0.86
S7 0.28 -3.16 -1.45
C8 -1.34 -3.73 -0.86
O9 0.17 -3.09 -2.92
C10 0.96 2.62 0.62
C11 1.43 2.73 1.97
O12 2.35 2.67 0.79
H13 -2.04 1.67 -1.13
H14 -3.11 1.29 0.30
H15 -1.09 0.78 1.59
H16 0.35 1.34 -1.06
H17 2.21 0.55 0.64
H18 2.00 -1.69 0.07
H19 -0.71 -0.89 -1.17
H20 -2.07 -3.07 -1.35
H21 -1.46 -4.76 -1.19
H22 -1.36 -3.66 0.23
H23 0.50 3.48 0.16
H24 1.53 1.85 2.57
H25 1.44 3.64 2.45

Displacements:
C1 -0.01 0.03 0.00
C2 0.01 0.00 0.01
C3 -0.03 0.00 0.00
N4 0.03 0.02 0.06
C5 -0.02 0.01 -0.01
C6 0.01 0.00 0.01
S7 -0.01 -0.02 0.02
C8 -0.03 -0.02 0.02
O9 -0.01 0.03 0.03
C10 0.03 0.03 0.02
C11 -0.04 0.03 0.03
O12 0.02 -0.01 -0.01
H13 0.00 -0.01 0.05
H14 -0.02 0.01 0.02
H15 0.00 -0.01 -0.01
H16 0.00 -0.02 -0.01
H17 -0.01 0.01 0.03
H18 0.00 -0.01 -0.04
H19 -0.01 0.03 0.00
H20 0.01 0.00 -0.03
H21 -0.02 -0.03 0.04
H22 -0.02 0.00 0.03
H23 0.02 0.00 0.01
H24 0.01 0.03 0.01
H25 0.01 -0.01 -0.01

Forces:
C1 -0.10 -1.11 3.34
C2 -1.53 0.34 -1.07
C3 2.39 0.27 1.15
N4 -3.45 -1.68 -1.75
C5 2.30 0.92 1.75
C6 -1.97 0.29 -0.78
S7 -0.08 0.25 0.61
C8 0.40 0.65 0.15
O9 -0.07 -0.19 -0.72
C10 -1.47 -0.63 -1.27
C11 1.02 -2.06 -1.48
O12 -0.13 0.23 0.72
H13 0.10 0.73 -2.37
H14 0.77 0.14 -0.40
H15 0.05 -0.13 0.57
H16 0.02 0.08 0.16
H17 1.65 0.57 0.00
H18 -0.31 0.27 0.04
H19 0.66 -0.66 0.22
H20 0.00 -0.28 0.22
H21 -0.05 -0.06 -0.07
H22 -0.11 -0.02 -0.38
H23 0.07 0.27 -0.06
H24 -0.13 -0.37 0.33
H25 -0.05 2.17 1.07

Work:
C1 0.02
C2 0.01
C3 0.04
N4 0.12
C5 0.03
C6 0.01
S7 0.00
C8 0.01
O9 0.01
C10 0.04
C11 0.07
O12 0.01
H13 0.06
H14 0.01
H15 0.00
H16 0.00
H17 0.01
H18 0.00
H19 0.01
H20 0.00
H21 0.00
H22 0.00
H23 0.00
H24 0.00
H25 0.02

Sum of the work: 0.50 eV. Energy above the relaxed shape: 0.50 eV

## CO[C@H]1C(=O)OC[C@@H]1[SiH3]

Positions:
C1 -2.35 -1.32 -0.66
O2 -1.61 -0.43 0.14
C3 -0.28 -0.02 -0.41
C4 -0.33 0.83 -1.60
O5 -1.14 0.95 -2.44
O6 0.68 1.79 -1.45
C7 1.52 1.39 -0.27
C8 0.58 0.64 0.61
Si9 1.41 -0.50 1.86
H10 -1.75 -2.22 -0.77
H11 -3.24 -1.56 -0.08
H12 -2.50 -0.96 -1.62
H13 0.23 -1.04 -0.70
H14 1.90 2.27 0.08
H15 2.37 0.71 -0.63
H16 -0.03 1.34 1.09
H17 2.29 0.35 2.68
H18 2.18 -1.51 1.15
H19 0.37 -1.08 2.78

Displacements:
C1 -0.04 -0.01 -0.01
O2 -0.03 -0.05 0.01
C3 0.04 0.06 -0.02
C4 0.01 -0.07 -0.04
O5 0.01 -0.04 -0.01
O6 -0.06 0.08 0.03
C7 0.01 0.00 0.03
C8 0.03 -0.01 -0.02
Si9 0.05 -0.05 -0.06
H10 -0.01 0.02 -0.01
H11 -0.01 -0.05 0.03
H12 0.03 -0.05 0.02
H13 0.05 -0.04 0.05
H14 0.02 -0.05 -0.04
H15 0.02 -0.06 -0.02
H16 0.07 -0.04 -0.03
H17 0.01 -0.01 -0.07
H18 0.05 -0.01 -0.07
H19 0.04 -0.01 0.00

Forces:
C1 1.14 -1.15 1.87
O2 1.93 1.79 -0.23
C3 -1.36 -5.20 0.74
C4 1.11 2.98 0.97
O5 -0.96 -0.53 -1.32
O6 0.57 -1.38 0.51
C7 0.10 -1.86 -2.81
C8 0.47 -0.81 0.13
Si9 -0.76 0.73 0.77
H10 -0.08 -0.51 -0.03
H11 0.01 0.18 -0.45
H12 -0.85 0.96 -1.79
H13 -0.70 1.51 0.10
H14 0.81 1.74 0.97
H15 -1.08 0.96 0.22
H16 -1.00 1.16 1.05
H17 0.08 -0.13 -0.08
H18 0.22 -0.42 -0.25
H19 0.34 -0.01 -0.37

Work:
C1 0.03
O2 0.07
C3 0.19
C4 0.12
O5 -0.01
O6 0.06
C7 0.04
C8 -0.01
Si9 0.06
H10 0.00
H11 0.01
H12 0.05
H13 0.05
H14 0.05
H15 0.04
H16 0.07
H17 0.00
H18 -0.02
H19 -0.01

Sum of the work: 0.81 eV. Energy above the relaxed shape: 0.81 eV